Geometry, calculated (isolated molecules, Å, at the energy minimum)

29
C12H16O
H 0.33 -0.90 -1.73
H -3.28 2.01 -2.58
H -1.92 3.10 -2.87
C -2.79 2.92 -2.23
H 1.37 -3.64 0.64
C -0.15 0.55 1.28
H 0.49 -2.90 -0.70
H 2.33 -2.30 2.44
C 0.69 -2.83 0.37
H -1.42 2.26 1.63
C -0.05 -0.21 -0.98
H -3.48 3.76 -2.32
C 1.32 -1.48 0.73
H -1.21 0.87 -2.41
C -2.37 2.79 -0.79
C 2.63 -1.30 -0.05
C 1.64 -1.48 2.22
H 3.33 -2.10 0.22
C -1.03 1.56 0.90
H -0.25 -2.97 0.90
O -2.79 3.55 0.06
C -1.42 1.69 -0.43
C 0.36 -0.36 0.35
H 2.47 -1.34 -1.13
H 0.13 0.48 2.32
H 0.75 -1.63 2.82
H 3.10 -0.34 0.19
C -0.92 0.79 -1.37
H 2.12 -0.55 2.53
SMILES: CC(=O)c1ccc(C(C)(C)C)cc1

26
C11H14O
H 0.21 2.37 2.40
C -0.59 -0.12 -1.86
H 2.44 -1.30 1.93
H 2.28 1.18 1.71
H -2.84 -1.22 -4.27
H -3.29 -0.64 -2.64
H -0.41 0.89 3.12
H -2.37 -2.14 -2.82
H 2.35 -0.51 3.51
H -2.06 -1.16 -0.68
C -0.51 -0.37 0.55
H 1.03 0.96 -2.73
C -2.52 -1.14 -3.23
H 1.03 1.65 3.78
C 0.69 0.35 0.60
H -0.95 -0.75 1.46
H 2.16 1.38 -0.56
C 1.38 0.60 1.92
C 0.50 1.43 2.86
H 0.93 -1.31 2.84
C 1.23 0.82 -0.59
C -1.23 -0.35 -3.19
C 1.80 -0.71 2.59
C 0.61 0.59 -1.81
O -0.73 0.08 -4.20
C -1.14 -0.60 -0.67
SMILES: CC(=O)c1ccc(C(C)C)cc1

22
C10H10O2
C -0.37 1.24 -0.69
H 0.29 -3.79 0.48
H -0.49 3.07 -1.88
C 0.93 -3.40 1.28
O 2.93 -2.21 0.81
O -2.44 2.33 -1.52
C 1.03 1.19 -0.68
H -2.18 0.17 -0.27
H -1.01 -1.82 0.60
H -2.26 4.18 -0.50
H 1.62 -4.17 1.60
C -1.10 0.14 -0.23
H 2.76 0.02 -0.17
C 1.69 0.07 -0.19
C -2.09 3.12 -0.39
C 0.96 -1.02 0.28
H -2.36 2.68 0.57
C 1.71 -2.21 0.79
C -0.43 -0.98 0.25
H 0.28 -3.12 2.10
C -1.06 2.46 -1.19
H 1.59 2.03 -1.05
SMILES: CC(=O)c1ccc([C@@H]2CO2)cc1

19
C9H8O2
C 0.51 0.44 -0.46
H 1.22 -1.57 -0.10
C -2.86 -0.69 1.89
H 3.23 -0.44 -0.62
O -3.02 -1.77 2.40
C -1.61 0.98 0.55
H -0.75 -2.22 1.26
H 2.40 -0.98 -2.07
C 2.79 -0.11 -1.55
H 3.55 0.38 -2.16
C 0.43 -0.85 0.08
H -0.42 2.34 -0.63
C -1.69 -0.31 1.08
C 1.68 0.88 -1.29
H -2.40 1.69 0.74
H -3.62 0.11 2.01
C -0.51 1.35 -0.21
O 1.72 2.01 -1.73
C -0.66 -1.23 0.84
SMILES: CC(=O)c1ccc(C=O)cc1

22
C9H11NO
H -1.61 1.40 0.62
H 2.15 -2.41 3.46
C 1.73 -1.75 1.49
C -0.52 0.81 -1.12
H 1.68 -0.70 3.35
H -3.13 2.55 -2.25
C 1.22 -0.83 -0.76
H -0.83 2.74 -1.95
C -1.26 1.74 -2.05
C -0.81 0.78 0.24
H -1.08 1.42 -3.08
H -3.14 0.96 -1.88
C 1.49 -1.70 2.97
H 0.45 -1.94 3.21
C 0.50 -0.00 -1.61
C 0.93 -0.86 0.60
C -0.09 -0.04 1.09
H -0.33 -0.05 2.15
O 2.57 -2.50 1.02
H 2.01 -1.47 -1.14
N -2.67 1.84 -1.69
H 0.73 0.01 -2.67
SMILES: CC(=O)c1ccc(CN)cc1

25
C10H13NO
C -1.93 0.20 -2.69
H 2.87 -0.04 3.12
H 0.35 -1.91 3.02
H -2.76 -0.66 -0.32
C 0.34 -0.04 0.97
H -2.00 0.72 -4.75
H 2.95 -0.74 1.50
H -0.94 1.77 -3.78
H -1.51 -0.83 1.78
C -1.01 -0.44 0.90
H 2.77 1.01 1.71
C -1.72 -0.35 -0.28
C -1.28 0.75 -3.94
H -0.41 0.15 -4.21
H 1.97 0.73 -0.22
C 0.94 0.43 -0.21
N 1.04 -0.10 2.16
C 0.48 -0.85 3.26
H 0.71 0.89 -2.27
H -0.48 -0.44 3.56
H 1.15 -0.76 4.11
O -3.09 -0.17 -2.71
C -1.13 0.13 -1.45
C 2.48 0.03 2.11
C 0.21 0.52 -1.39
SMILES: CC(=O)c1ccc(N(C)C)cc1